Conformers, calculated (isolated molecules, atoms numbered as in the SMILES, hydrogens last, machine-learned potential, ±0.4 kJ/mol):

**CS[C@@H]1CCC[C@@H](C(C)=O)N1**

| conformer | shape | energy above the lowest (kJ/mol) |
| --- | --- | --- |
| 1 | C1-S2-C3-C4 180°; C6-C7-C8-C9 -42°; S2 on C3 axial; C8 on C7 equatorial | 0.00 |
| 2 | C1-S2-C3-C4 -173°; C6-C7-C8-C9 -84°; S2 on C3 axial; C8 on C7 equatorial | 7.20 |
| 3 | C1-S2-C3-C4 -73°; C6-C7-C8-C9 -44°; S2 on C3 axial; C8 on C7 equatorial | 7.66 |
| 4 | C1-S2-C3-C4 -75°; C6-C7-C8-C9 93°; S2 on C3 axial; C8 on C7 equatorial | 12.16 |

**CS[C@@H]1CCC[C@H](C(C)=O)N1**

| conformer | shape | energy above the lowest (kJ/mol) |
| --- | --- | --- |
| 1 | C1-S2-C3-C4 62°; C6-C7-C8-C9 45°; S2 on C3 equatorial; C8 on C7 equatorial | 0.00 |
| 2 | C1-S2-C3-C4 -173°; C6-C7-C8-C9 172°; S2 on C3 equatorial; C8 on C7 equatorial | 2.50 |
| 3 | C1-S2-C3-C4 60°; C6-C7-C8-C9 -58°; S2 on C3 equatorial; C8 on C7 equatorial | 3.92 |
| 4 | C1-S2-C3-C4 -171°; C6-C7-C8-C9 41°; S2 on C3 equatorial; C8 on C7 equatorial | 5.19 |
| 5 | C1-S2-C3-C4 -81°; C6-C7-C8-C9 42°; S2 on C3 equatorial; C8 on C7 equatorial | 7.05 |

**CS[C@@H]1CCC[C@@H](C(C)C)N1**

| conformer | shape | energy above the lowest (kJ/mol) |
| --- | --- | --- |
| 1 | C1-S2-C3-C4 59°; C6-C7-C8-C9 -63°; S2 on C3 equatorial; C8 on C7 axial | 0.00 |
| 2 | C1-S2-C3-C4 -170°; C6-C7-C8-C9 -51° | 12.69 |
| 3 | C1-S2-C3-C4 -63°; C6-C7-C8-C9 -178° | 15.72 |
| 4 | C1-S2-C3-C4 -170°; C6-C7-C8-C9 57° | 18.38 |
| 5 | C1-S2-C3-C4 -170°; C6-C7-C8-C9 -73° | 19.55 |

**CS[C@@H]1CCC[C@@H](C(F)(F)F)N1**

| conformer | shape | energy above the lowest (kJ/mol) |
| --- | --- | --- |
| 1 | C1-S2-C3-C4 -170°; C6-C7-C8-F9 66°; S2 on C3 equatorial; C8 on C7 axial | 0.00 |
| 2 | C1-S2-C3-C4 -176°; C6-C7-C8-F9 -172° | 7.67 |
| 3 | C1-S2-C3-C4 61°; C6-C7-C8-F9 -59° | 12.01 |
| 4 | C1-S2-C3-C4 -159°; C6-C7-C8-F9 -59° | 13.98 |
| 5 | C1-S2-C3-C4 53°; C6-C7-C8-F9 -172°; S2 on C3 equatorial; C8 on C7 axial | 14.99 |

**CS[C@@H]1CCC[C@H](C(F)(F)F)N1**

| conformer | shape | energy above the lowest (kJ/mol) |
| --- | --- | --- |
| 1 | C1-S2-C3-C4 61°; C6-C7-C8-F9 -57°; S2 on C3 equatorial; C8 on C7 equatorial | 0.00 |
| 2 | C1-S2-C3-C4 -173°; C6-C7-C8-F9 52°; S2 on C3 equatorial; C8 on C7 equatorial | 2.28 |
| 3 | C1-S2-C3-C4 -81°; C6-C7-C8-F9 -57°; S2 on C3 equatorial; C8 on C7 equatorial | 7.16 |
| 4 | C1-S2-C3-C4 -170°; C6-C7-C8-F9 -176°; S2 on C3 equatorial; C8 on C7 equatorial | 7.30 |
| 5 | C1-S2-C3-C4 69°; C6-C7-C8-F9 52°; S2 on C3 equatorial; C8 on C7 equatorial | 16.54 |

**CS[C@@H]1CCC[C@H](C)N1**

| conformer | shape | energy above the lowest (kJ/mol) |
| --- | --- | --- |
| 1 | C1-S2-C3-C4 60°; S2 on C3 equatorial; C8 on C7 equatorial | 0.00 |
| 2 | C1-S2-C3-C4 -173°; S2 on C3 equatorial; C8 on C7 equatorial | 2.32 |
| 3 | C1-S2-C3-C4 -80°; S2 on C3 equatorial; C8 on C7 equatorial | 6.18 |
| 4 | C1-S2-C3-C4 -170°; S2 on C3 equatorial; C8 on C7 equatorial | 7.25 |
| 5 | C1-S2-C3-C4 -77°; S2 on C3 axial; C8 on C7 axial | 15.82 |